Heats of reaction, computed (isolated molecules, 298.15 K, ±0.6 kcal/mol):

reaction: heat of reaction (kcal/mol)
CN(C)CNCc1ccc([N+](=O)[O-])cc1 + O (water) ⇌ CN(C)CNCc1ccccc1 + O[N+](=O)[O-] (nitric acid): 31.1
CNCN(C)C + Cc1ccccc1 (toluene) ⇌ CN(C)CNCc1ccccc1 + C (methane): -4.6
CN(C)CNCc1cccc([N+](=O)[O-])c1 + O (water) ⇌ CN(C)CNCc1ccccc1 + O[N+](=O)[O-] (nitric acid): 31.2
CN(C)CNCc1cccc(Cl)c1 + Cl (hydrogen chloride) ⇌ CN(C)CNCc1ccccc1 + ClCl (chlorine): 29.9
Nc1nonc1Cl + 2 O (water) ⇌ O=[N+]([O-])c1nonc1Cl + 3 [H][H] (hydrogen): 127.4
C#C (acetylene) + Cc1cccc(Br)c1 ⇌ C#Cc1cccc(Br)c1 + C (methane): -7.3
C#Cc1cccc(Br)c1Cl + Cl (hydrogen chloride) ⇌ C#Cc1cccc(Br)c1 + ClCl (chlorine): 26.1
C#Cc1cc(Cl)cc(Br)c1 + Cl (hydrogen chloride) ⇌ C#Cc1cccc(Br)c1 + ClCl (chlorine): 28.3
C=Cc1cccc(Br)c1 ⇌ C#Cc1cccc(Br)c1 + [H][H] (hydrogen): 41.3